A relaxed molecule: calculated positions (Å); atoms in the order of the SMILES, hydrogens last

atom	x (Å)	y (Å)	z (Å)
C1	3.413	2.792	-0.536
C2	2.189	1.946	-0.323
C3	1.452	2.029	0.856
C4	0.338	1.223	1.064
C5	-0.070	0.307	0.095
C6	-1.268	-0.547	0.324
C7	-1.183	-1.722	0.968
C8	0.071	-2.374	1.461
C9	0.326	-3.678	0.713
O10	0.514	-3.466	-0.675
C11	-2.581	-0.046	-0.154
C12	-2.915	1.426	-0.119
C13	-2.695	0.746	-1.435
C14	0.664	0.224	-1.089
C15	1.776	1.032	-1.292
H16	4.317	2.227	-0.308
H17	3.398	3.671	0.106
H18	3.485	3.125	-1.570
H19	1.753	2.732	1.623
H20	-0.219	1.298	1.988
H21	-2.103	-2.283	1.114
H22	-0.020	-2.601	2.527
H23	0.926	-1.712	1.330
H24	1.237	-4.152	1.073
H25	-0.506	-4.371	0.886
H26	-0.198	-2.889	-0.968
H27	-3.405	-0.715	0.053
H28	-3.923	1.696	0.157
H29	-2.145	2.100	0.222
H30	-3.551	0.548	-2.062
H31	-1.781	0.977	-1.961
H32	0.369	-0.485	-1.852
H33	2.334	0.945	-2.216

Bonds of each atom but hydrogen, with their lengths:
C1: C2 1.503, H16 1.090, H17 1.089, H18 1.089
C2: C1 1.503, C3 1.393, C15 1.395
C3: C2 1.393, C4 1.391, H19 1.083
C4: C3 1.391, C5 1.394, H20 1.082
C5: C4 1.394, C6 1.489, C14 1.396
C6: C5 1.489, C7 1.343, C11 1.484
C7: C6 1.343, C8 1.497, H21 1.087
C8: C7 1.497, C9 1.525, H22 1.094, H23 1.089
C9: C8 1.525, O10 1.417, H24 1.088, H25 1.097
O10: C9 1.417, H26 0.962
C11: C6 1.484, C12 1.510, C13 1.510, H27 1.081
C12: C11 1.510, C13 1.498, H28 1.079, H29 1.079
C13: C11 1.510, C12 1.498, H30 1.079, H31 1.080
C14: C5 1.396, C15 1.389, H32 1.083
C15: C2 1.395, C14 1.389, H33 1.083

Double bond: C6=C7
Aromatic bonds: C2:C3, C2:C15, C3:C4, C4:C5, C5:C14, C14:C15

C6=C7 Z: C5 and C8 on the same side

SMILES: Cc1ccc(/C(=C\CCO)C2CC2)cc1